**Computed geometry (isolated molecules, Å, at the energy minimum)**

N#Cc1cccc(S(=O)(=O)NCS)c1, C8H8N2O2S2:

Rotational constants (GHz): 0.823, 0.308, 0.290

22
N#Cc1cccc(S(=O)(=O)NCS)c1
N -2.9424 0.4258 -3.9319
C -2.4648 0.0766 -2.9366
C -1.8665 -0.3654 -1.7093
C -1.8563 -1.7272 -1.3946
C -1.2867 -2.1561 -0.2043
C -0.7201 -1.2360 0.6721
C -0.7288 0.1159 0.3429
S 0.0398 1.2848 1.4256
O 0.1104 0.6732 2.7103
O -0.5760 2.5479 1.2022
N 1.5782 1.4343 0.8960
C 2.4649 0.2805 0.9612
S 4.1414 0.7332 0.4863
C -1.3032 0.5669 -0.8394
H -2.3004 -2.4337 -2.0800
H -1.2899 -3.2065 0.0460
H -0.2935 -1.5506 1.6135
H 1.6489 1.9818 0.0483
H 2.1765 -0.5135 0.2668
H 2.4385 -0.1099 1.9734
H 4.3584 1.5552 1.5192
H -1.3284 1.6227 -1.0676

NC(=O)CNS(=O)(=O)c1cccc(C(=O)O)c1, C9H10N2O5S:

Rotational constants (GHz): 0.549, 0.280, 0.241

27
NC(=O)CNS(=O)(=O)c1cccc(C(=O)O)c1
N 1.5304 -2.3572 2.9567
C 0.7637 -2.5103 1.8552
O -0.3234 -3.0543 1.8665
C 1.3437 -1.9117 0.5835
N 0.5596 -2.3932 -0.5349
S 0.4087 -1.4487 -1.8499
O -0.4363 -2.1553 -2.7522
O 1.7232 -1.0220 -2.1985
C -0.4706 -0.0149 -1.3038
C -1.8613 -0.0644 -1.2094
C -2.5517 1.0436 -0.7384
C -1.8600 2.1917 -0.3638
C -0.4715 2.2310 -0.4644
C 0.3116 3.4313 -0.0756
O 1.5142 3.4930 -0.0813
O -0.4680 4.4654 0.2972
C 0.2318 1.1246 -0.9406
H 2.4446 -1.9511 2.9115
H 1.1943 -2.7207 3.8292
H 1.2981 -0.8214 0.6830
H 2.3901 -2.1907 0.4668
H -0.3059 -2.8326 -0.2350
H -2.3853 -0.9575 -1.5191
H -3.6290 1.0161 -0.6667
H -2.3921 3.0563 0.0026
H 0.1347 5.1841 0.5243
H 1.3065 1.1689 -1.0427

NC(=O)CNS(=O)(=O)c1cccc(Cl)c1, C8H9ClN2O3S:

Rotational constants (GHz): 0.644, 0.382, 0.325

24
NC(=O)CNS(=O)(=O)c1cccc(Cl)c1
N 1.9774 -0.4844 2.0709
C 1.0256 0.4358 1.7955
O -0.0885 0.4111 2.2805
C 1.4603 1.5707 0.8741
N 0.3126 2.3104 0.3854
S -0.2636 1.9293 -1.1005
O 0.8303 2.0474 -2.0079
O -1.4651 2.6779 -1.2475
C -0.6860 0.2135 -1.0339
C 0.1784 -0.7267 -1.5811
C -0.1414 -2.0772 -1.4782
C -1.3046 -2.4765 -0.8341
C -2.1546 -1.5135 -0.2980
Cl -3.6048 -2.0141 0.4957
C -1.8619 -0.1631 -0.3912
H 1.7411 -1.2480 2.6777
H 2.8525 -0.4994 1.5839
H 2.0424 1.2060 0.0286
H 2.1036 2.2404 1.4469
H -0.4417 2.3201 1.0650
H 1.0679 -0.3952 -2.0960
H 0.5140 -2.8211 -1.9078
H -1.5636 -3.5215 -0.7498
H -2.5301 0.5780 0.0219